Computed reaction enthalpies from bond strengths (isolated molecules, 298.15 K, bond dissociation enthalpies in kJ/mol, machine-learned potential, ±2 kJ/mol):

COC(N)c1ccccc1C(N)=O + hydrogen chloride (Cl) → COC(N)(Cl)c1ccccc1C(N)=O + hydrogen ([H][H]): ΔH 56.1 kJ/mol
  broken: C-H in COC(N)c1ccccc1C(N)=O 355.3, Cl-H in hydrogen chloride (Cl) 431.1
  formed: C-Cl in COC(N)(Cl)c1ccccc1C(N)=O 294.9, H-H in hydrogen ([H][H]) 435.4

acetylacetylene (C#CC(C)=O) + ammonia (N) → carbamoylacetylene (C#CC(N)=O) + methane (C): ΔH -45.0 kJ/mol
  broken: C-C in acetylacetylene (C#CC(C)=O) 353.2, N-H in ammonia (N) 448.6
  formed: C-N in carbamoylacetylene (C#CC(N)=O) 408.8, C-H in methane (C) 438.0

O=Cc1coc(Br)n1 + bromine (BrBr) → Brc1coc(Br)n1 + O=CBr: ΔH -10.7 kJ/mol
  broken: C-C in O=Cc1coc(Br)n1 436.0, Br-Br in bromine (BrBr) 192.5
  formed: C-Br in Brc1coc(Br)n1 356.1, C-Br in O=CBr 283.1

CN(C)c1nc(C=O)co1 + methane (C) → acetaldehyde (CC=O) + CN(C)c1ncco1: ΔH 27.2 kJ/mol
  broken: C-C in CN(C)c1nc(C=O)co1 437.9, C-H in methane (C) 438.0
  formed: C-C in acetaldehyde (CC=O) 353.0, C-H in CN(C)c1ncco1 495.7